Tautomeric equilibria (calculated, gas phase, 298.15 K, ±1.4 to 3 kJ/mol):

| tautomer A | tautomer B | ΔH (A to B) (kJ/mol) | ΔG (A to B) (kJ/mol) |
| --- | --- | --- | --- |
| C=CC1=CC(=CC)NC(C2CC2)=C1 | C=Cc1cc(CC)nc(C2CC2)c1 | -90 | -88 |
| NC(O)=C1CN(C=O)CCO1 | NC(=O)C1CN(C=O)CCO1 | -106 | -108 |
| N=C(O)C1CN(C=O)CCO1 | NC(=O)C1CN(C=O)CCO1 | -54 | -55 |
| CC(C)(C)CSC=C(O)O | CC(C)(C)CSCC(=O)O | -78 | -78 |
| NCOC(O)C(=O)C(N)=O | NCOC(=O)C(O)C(N)=O | -73 | -71 |
| NCOC(O)=C(O)C(N)=O | NCOC(=O)C(O)C(N)=O | -63 | -66 |
| N=C(O)C(O)C(=O)OCN | NCOC(=O)C(O)C(N)=O | -54 | -55 |
| N=C(O)C(=O)C(O)OCN | NCOC(=O)C(O)C(N)=O | -120 | -120 |
| N=C(N)C(O)OCN | NCOC(=O)C(N)N | -39 | -39 |
| NCOC(O)=C(N)N | NCOC(=O)C(N)N | -97 | -96 |
| C=C(O)CC=CP | CC(=O)CC=CP | -48 | -50 |
| CC(O)=CC=CP | CC(=O)CC=CP | -24 | -26 |
| COC(O)=CC=CCN(C)C | COC(=O)CC=CCN(C)C | -72 | -77 |
| C=C(O)c1cc2ccc(F)cc2o1 | CC(=O)c1cc2ccc(F)cc2o1 | -46 | -48 |
| C=CC1COC(OC(=C)O)C1 | C=CC1COC(OC(C)=O)C1 | -100 | -103 |
| CCC(N=C(O)c1ccccc1)c1ccccc1 | CCC(NC(=O)c1ccccc1)c1ccccc1 | -51 | -52 |
| C=C(O)NCOC(=O)c1cccc(Br)c1 | CC(=O)NCOC(=O)c1cccc(Br)c1 | -103 | -109 |
| CC(O)=NCOC(=O)c1cccc(Br)c1 | CC(=O)NCOC(=O)c1cccc(Br)c1 | -55 | -60 |